Computed conformers (gas phase, atoms numbered as in the SMILES, hydrogens last, ±0.1 kcal/mol):

O=S(=O)(Nc1cnncn1)c1ccccn1:

conformer: shape, relative energy (kcal/mol)
- 1: O1-S2-N4-C5 -40°; S2-N4-C5-C6 12°; O1-S2-C11-C12 -120°, 0.00
- 2: O1-S2-N4-C5 -42°; S2-N4-C5-C6 17°; O1-S2-C11-C12 -121°, 0.00
- 3: O1-S2-N4-C5 -168°; S2-N4-C5-C6 4°; O1-S2-C11-C12 12°, 0.03

O=S(=O)(Nc1cnncn1)c1cnc[nH]1:

- 1: O1-S2-N4-C5 -40°; S2-N4-C5-C6 162°; O1-S2-C11-C12 -135°; hydrogen bond N15-H···N10 2.26 Å, 0.00
- 2: O1-S2-N4-C5 -174°; S2-N4-C5-C6 -27°; O1-S2-C11-C12 -160°, 0.18
- 3: O1-S2-N4-C5 -54°; S2-N4-C5-C6 35°; O1-S2-C11-C12 -165°, 0.36

O=S(=O)(Nc1cnnnc1)[C@H]1CCC[C@H](CSc2cnsc2)C1:

- 1: O1-S2-N4-C5 -171°; S2-N4-C5-C6 150°; O1-S2-C11-C12 -70°; C14-C15-C16-S17 67°; C15-C16-S17-C18 66°; S2 on C11 equatorial; C16 on C15 axial, 0.00
- 2: O1-S2-N4-C5 176°; S2-N4-C5-C6 174°; O1-S2-C11-C12 -67°; C14-C15-C16-S17 176°; C15-C16-S17-C18 79°, 1.03
- 3: O1-S2-N4-C5 -16°; S2-N4-C5-C6 -16°; O1-S2-C11-C12 55°; C14-C15-C16-S17 178°; C15-C16-S17-C18 99°; S2 on C11 equatorial; C16 on C15 axial, 1.30
- 4: O1-S2-N4-C5 -54°; S2-N4-C5-C6 23°; O1-S2-C11-C12 173°; C14-C15-C16-S17 62°; C15-C16-S17-C18 175°; S2 on C11 equatorial; C16 on C15 axial, 1.33
- 5: O1-S2-N4-C5 175°; S2-N4-C5-C6 -40°; O1-S2-C11-C12 -167°; C14-C15-C16-S17 -179°; C15-C16-S17-C18 99°, 2.85

O=S(=O)(Nc1cnnnc1)[C@H]1CCC[C@@H](CSc2cnsc2)C1:

- 1: O1-S2-N4-C5 -175°; S2-N4-C5-C6 -24°; O1-S2-C11-C12 -63°; C14-C15-C16-S17 74°; C15-C16-S17-C18 84°; S2 on C11 equatorial; C16 on C15 equatorial, 0.00
- 2: O1-S2-N4-C5 -55°; S2-N4-C5-C6 29°; O1-S2-C11-C12 175°; C14-C15-C16-S17 -180°; C15-C16-S17-C18 52°; S2 on C11 equatorial; C16 on C15 equatorial, 1.77
- 3: O1-S2-N4-C5 176°; S2-N4-C5-C6 25°; O1-S2-C11-C12 -49°; C14-C15-C16-S17 -177°; C15-C16-S17-C18 -93°; S2 on C11 equatorial; C16 on C15 equatorial, 2.60
- 4: O1-S2-N4-C5 19°; S2-N4-C5-C6 -169°; O1-S2-C11-C12 -54°; C14-C15-C16-S17 -63°; C15-C16-S17-C18 -62°; S2 on C11 equatorial; C16 on C15 equatorial, 2.80
- 5: O1-S2-N4-C5 -19°; S2-N4-C5-C6 169°; O1-S2-C11-C12 52°; C14-C15-C16-S17 -64°; C15-C16-S17-C18 -64°; S2 on C11 equatorial; C16 on C15 equatorial, 2.93

O=S(=O)(Nc1cnns1)c1nn[nH]n1:

- 1: O1-S2-N4-C5 176°; S2-N4-C5-C6 -144°; O1-S2-C10-N11 -69°, 0.00
- 2: O1-S2-N4-C5 52°; S2-N4-C5-C6 -50°; O1-S2-C10-N11 -154°, 0.37
- 3: O1-S2-N4-C5 175°; S2-N4-C5-C6 53°; O1-S2-C10-N11 -73°, 0.38
- 4: O1-S2-N4-C5 -50°; S2-N4-C5-C6 -146°; O1-S2-C10-N11 -23°, 1.20
- 5: O1-S2-N4-C5 -52°; S2-N4-C5-C6 44°; O1-S2-C10-N11 -32°, 1.57

17
O=S(=O)(Nc1cnns1)c1nn[nH]n1 conformer 1, 0.00 kcal/mol
O -2.2786 1.0192 -1.6824
S -0.9206 0.7416 -1.3912
O 0.1441 1.0035 -2.2884
N -0.5950 1.5177 0.0133
C 0.6489 1.3918 0.6377
C 0.8744 1.3501 1.9893
N 2.1899 1.2765 2.3274
N 2.9871 1.2469 1.3203
S 2.1578 1.3318 -0.1470
C -0.8005 -0.9569 -0.9297
N -1.3151 -1.4237 0.2295
N -1.0638 -2.7055 0.2347
N -0.4259 -2.9465 -0.8967
N -0.2243 -1.8934 -1.6652
H -1.3942 1.5466 0.6323
H 0.1225 1.3692 2.7612
H -0.1066 -3.8691 -1.1450

17
O=S(=O)(Nc1cnns1)c1nn[nH]n1 conformer 2, 0.37 kcal/mol
O -1.8171 -1.1783 -0.8776
S -0.4746 -1.5572 -0.6399
O 0.0113 -2.8735 -0.8392
N 0.5125 -0.5863 -1.5236
C 0.3911 0.8073 -1.4403
C -0.7461 1.5648 -1.5614
N -0.5255 2.9009 -1.4226
N 0.6997 3.2241 -1.2160
S 1.6930 1.8563 -1.1335
C -0.0854 -1.0760 1.0129
N 1.1810 -0.8065 1.4004
N 1.1051 -0.5094 2.6704
N -0.1741 -0.6140 2.9825
N -0.9705 -0.9584 1.9888
H 1.4523 -0.9557 -1.5657
H -1.7387 1.1940 -1.7480
H -0.5143 -0.4322 3.9129

17
O=S(=O)(Nc1cnns1)c1nn[nH]n1 conformer 3, 0.38 kcal/mol
O 0.1810 2.1846 -2.0276
S 0.3933 0.9226 -1.4182
O 1.0551 -0.1509 -2.0602
N 1.1593 1.2421 -0.0014
C 1.4186 0.2090 0.9098
C 2.0549 -0.9824 0.6717
N 2.1449 -1.7798 1.7709
N 1.6341 -1.2806 2.8385
S 0.9463 0.2365 2.5431
C -1.1694 0.3125 -0.8690
N -1.8112 0.8376 0.1982
N -2.9286 0.1684 0.3015
N -2.9100 -0.7064 -0.6875
N -1.8347 -0.6717 -1.4508
H 0.8667 2.1277 0.3877
H 2.4598 -1.3071 -0.2709
H -3.6601 -1.3623 -0.8358

17
O=S(=O)(Nc1cnns1)c1nn[nH]n1 conformer 4, 1.20 kcal/mol
O 0.0607 -2.5336 -0.4918
S -0.4089 -1.3848 -1.1731
O -1.0148 -1.4205 -2.4531
N 0.8445 -0.3365 -1.3034
C 1.6187 0.0109 -0.1942
C 2.1900 1.2346 0.0425
N 2.9360 1.2850 1.1788
N 2.9642 0.1805 1.8342
S 2.0718 -1.0326 1.0716
C -1.5105 -0.5580 -0.0676
N -2.1550 -1.1481 0.9610
N -2.8761 -0.2046 1.5072
N -2.6351 0.8875 0.8035
N -1.7888 0.7317 -0.1942
H 0.6673 0.4037 -1.9688
H 2.0981 2.1119 -0.5770
H -3.0624 1.7726 1.0243

O=S(=O)(Nc1cnoc1)[C@H]1CCC[C@H]2CCC[C@H]21:

- 1: O1-S2-N4-C5 -53°; S2-N4-C5-C6 -129°; O1-S2-C10-C11 179°; S2 on C10 equatorial; C15 on C14 equatorial; C17 on C18 axial, 0.00
- 2: O1-S2-N4-C5 -177°; S2-N4-C5-C6 132°; O1-S2-C10-C11 -65°; S2 on C10 equatorial; C15 on C14 equatorial; C17 on C18 axial, 0.42
- 3: O1-S2-N4-C5 21°; S2-N4-C5-C6 143°; O1-S2-C10-C11 -50°; S2 on C10 equatorial; C15 on C14 equatorial; C17 on C18 axial, 0.77
- 4: O1-S2-N4-C5 -158°; S2-N4-C5-C6 -145°; O1-S2-C10-C11 -168°; S2 on C10 equatorial; C15 on C14 equatorial; C17 on C18 axial, 0.84